Heats of reaction, calculated (isolated molecules, 298.15 K, ±0.7 kcal/mol)

{"reaction": "CN(CC1CC1)C(=O)CF + hydrogen ([H][H]) = CCCCN(C)C(=O)CF", "reaction_enthalpy_kcal_per_mol": -36.1}
{"reaction": "CN(CC1CC1)C(=O)CF + water (O) = CNCC1CC1 + O=C(O)CF", "reaction_enthalpy_kcal_per_mol": 7.0}
{"reaction": "CN(CC1CC1)C(=O)CF + methane (C) = methylcyclopropane (CC1CC1) + CN(C)C(=O)CF", "reaction_enthalpy_kcal_per_mol": 4.9}
{"reaction": "CN(CC1CC1)C(=O)CF + methane (C) = CC(=O)N(C)CC1CC1 + fluoromethane (CF)", "reaction_enthalpy_kcal_per_mol": 1.4}
{"reaction": "CN(CC1CC1)C(=O)CF + chlorine (ClCl) = CN(CC1CC1Cl)C(=O)CF + hydrogen chloride (Cl)", "reaction_enthalpy_kcal_per_mol": -28.7}
{"reaction": "CN(CC1CC1)C(=O)CF + hydrogen ([H][H]) = CC(C)CN(C)C(=O)CF", "reaction_enthalpy_kcal_per_mol": -38.0}
{"reaction": "CN(CC1CC1)C(=O)CF + chlorine (ClCl) = CN(CC1(Cl)CC1)C(=O)CF + hydrogen chloride (Cl)", "reaction_enthalpy_kcal_per_mol": -30.3}
{"reaction": "COc1cccc(N(C)C)n1 + nitric acid (O[N+](=O)[O-]) = COc1nc(N(C)C)ccc1[N+](=O)[O-] + water (O)", "reaction_enthalpy_kcal_per_mol": -26.7}
{"reaction": "COc1cccc(N(C)C)n1 + chlorine (ClCl) = COc1cccc(N(C)CCl)n1 + hydrogen chloride (Cl)", "reaction_enthalpy_kcal_per_mol": -33.4}
{"reaction": "COc1cccc(N(C)C)n1 + chlorine (ClCl) = COc1nc(N(C)C)ccc1Cl + hydrogen chloride (Cl)", "reaction_enthalpy_kcal_per_mol": -27.0}
{"reaction": "COc1cccc(N(C)C)n1 + chlorine (ClCl) = COc1cc(Cl)cc(N(C)C)n1 + hydrogen chloride (Cl)", "reaction_enthalpy_kcal_per_mol": -30.0}
{"reaction": "COc1cccc(N(C)C)n1 + chlorine (ClCl) = CN(C)c1cccc(OCCl)n1 + hydrogen chloride (Cl)", "reaction_enthalpy_kcal_per_mol": -30.3}
{"reaction": "COc1cccc(N(C)C)n1 + nitric acid (O[N+](=O)[O-]) = COc1ccc([N+](=O)[O-])c(N(C)C)n1 + water (O)", "reaction_enthalpy_kcal_per_mol": -26.1}
{"reaction": "N#Cc1ncccc1-c1ccccc1 + chlorine (ClCl) = N#Cc1ncccc1-c1cccc(Cl)c1 + hydrogen chloride (Cl)", "reaction_enthalpy_kcal_per_mol": -29.0}
{"reaction": "N#Cc1ncccc1-c1ccccc1 + nitric acid (O[N+](=O)[O-]) = N#Cc1nc([N+](=O)[O-])ccc1-c1ccccc1 + water (O)", "reaction_enthalpy_kcal_per_mol": -26.5}
{"reaction": "N#Cc1ncccc1-c1ccccc1 + water (O) = NC(=O)c1ncccc1-c1ccccc1", "reaction_enthalpy_kcal_per_mol": -20.0}
{"reaction": "N#Cc1ncccc1-c1ccccc1 + chlorine (ClCl) = N#Cc1ncccc1-c1ccc(Cl)cc1 + hydrogen chloride (Cl)", "reaction_enthalpy_kcal_per_mol": -29.0}
{"reaction": "N#Cc1ncccc1-c1ccccc1 + nitric acid (O[N+](=O)[O-]) = N#Cc1ncccc1-c1ccc([N+](=O)[O-])cc1 + water (O)", "reaction_enthalpy_kcal_per_mol": -29.4}
{"reaction": "N#Cc1ncccc1-c1ccccc1 + methane (C) = hydrogen cyanide (C#N) + Cc1ncccc1-c1ccccc1", "reaction_enthalpy_kcal_per_mol": 5.9}
{"reaction": "CC(=O)NC1OC1c1ccc(N)cc1 + nitric acid (O[N+](=O)[O-]) = CC(=O)NC1OC1c1ccc(N)c([N+](=O)[O-])c1 + water (O)", "reaction_enthalpy_kcal_per_mol": -31.3}
{"reaction": "CC(=O)NC1OC1c1ccc(N)cc1 + chlorine (ClCl) = CC(=O)NC1OC1(Cl)c1ccc(N)cc1 + hydrogen chloride (Cl)", "reaction_enthalpy_kcal_per_mol": -31.1}
{"reaction": "CC(=O)NC1OC1c1ccc(N)cc1 + nitric acid (O[N+](=O)[O-]) = CC(=O)NC1OC1c1ccc(N)cc1[N+](=O)[O-] + water (O)", "reaction_enthalpy_kcal_per_mol": -28.3}
{"reaction": "CC(=O)NC1OC1c1ccc(N)cc1 + water (O) = acetic acid (CC(=O)O) + Nc1ccc(C2OC2N)cc1", "reaction_enthalpy_kcal_per_mol": 2.5}
{"reaction": "CC(=O)NC1OC1c1ccc(N)cc1 + water (O) = CC(=O)NC(O)C(O)c1ccc(N)cc1", "reaction_enthalpy_kcal_per_mol": -25.5}
{"reaction": "CC(=O)NC1OC1c1ccc(N)cc1 + chlorine (ClCl) = CC(=O)NC1OC1c1ccc(N)c(Cl)c1 + hydrogen chloride (Cl)", "reaction_enthalpy_kcal_per_mol": -29.2}
{"reaction": "CC(=O)NC1OC1c1ccc(N)cc1 + methane (C) = ethane (CC) + Nc1ccc(C2OC2NC=O)cc1", "reaction_enthalpy_kcal_per_mol": 9.2}
{"reaction": "CC(=O)NC1OC1c1ccc(N)cc1 + chlorine (ClCl) = CC(=O)NC1OC1c1ccc(N)cc1Cl + hydrogen chloride (Cl)", "reaction_enthalpy_kcal_per_mol": -28.4}
{"reaction": "CC(=O)OC1NC(=O)C1C1CC1 + hydrogen ([H][H]) = CC(=O)OC1NC(=O)C1C(C)C", "reaction_enthalpy_kcal_per_mol": -38.0}
{"reaction": "CC(=O)OC1NC(=O)C1C1CC1 + methane (C) = ethane (CC) + O=COC1NC(=O)C1C1CC1", "reaction_enthalpy_kcal_per_mol": 10.5}
{"reaction": "CC(=O)OC1NC(=O)C1C1CC1 + water (O) = acetic acid (CC(=O)O) + O=C1NC(O)C1C1CC1", "reaction_enthalpy_kcal_per_mol": 1.9}
{"reaction": "CC(=O)OC1NC(=O)C1C1CC1 + hydrogen ([H][H]) = CCCC1C(=O)NC1OC(C)=O", "reaction_enthalpy_kcal_per_mol": -35.9}
{"reaction": "CC(=O)OC1NC(=O)C1C1CC1 + chlorine (ClCl) = CC(=O)OC1NC(=O)C1(Cl)C1CC1 + hydrogen chloride (Cl)", "reaction_enthalpy_kcal_per_mol": -28.0}
{"reaction": "CC(=O)OC1NC(=O)C1C1CC1 + chlorine (ClCl) = O=C(CCl)OC1NC(=O)C1C1CC1 + hydrogen chloride (Cl)", "reaction_enthalpy_kcal_per_mol": -21.6}
{"reaction": "COC1CC(S(C)(=O)=O)OC1=O + chlorine (ClCl) = COC1C(=O)OC(S(C)(=O)=O)C1Cl + hydrogen chloride (Cl)", "reaction_enthalpy_kcal_per_mol": -24.2}
{"reaction": "COC1CC(S(C)(=O)=O)OC1=O + chlorine (ClCl) = CS(=O)(=O)C1CC(OCCl)C(=O)O1 + hydrogen chloride (Cl)", "reaction_enthalpy_kcal_per_mol": -31.5}
{"reaction": "c1nnc2c[nH]cc2n1 + chlorine (ClCl) = Clc1nnc2c[nH]cc2n1 + hydrogen chloride (Cl)", "reaction_enthalpy_kcal_per_mol": -28.9}
{"reaction": "c1nnc2c[nH]cc2n1 + nitric acid (O[N+](=O)[O-]) = O=[N+]([O-])c1[nH]cc2ncnnc12 + water (O)", "reaction_enthalpy_kcal_per_mol": -25.3}
{"reaction": "c1nnc2c[nH]cc2n1 + nitric acid (O[N+](=O)[O-]) = O=[N+]([O-])c1nnc2c[nH]cc2n1 + water (O)", "reaction_enthalpy_kcal_per_mol": -23.1}
{"reaction": "c1nnc2c[nH]cc2n1 + chlorine (ClCl) = Clc1[nH]cc2ncnnc12 + hydrogen chloride (Cl)", "reaction_enthalpy_kcal_per_mol": -25.0}
{"reaction": "COCO[SiH2]c1ccc(N)cc1 + nitric acid (O[N+](=O)[O-]) = COCO[SiH2]c1ccc(N)cc1[N+](=O)[O-] + water (O)", "reaction_enthalpy_kcal_per_mol": -31.4}
{"reaction": "COCO[SiH2]c1ccc(N)cc1 + chlorine (ClCl) = COCO[SiH2]c1ccc(N)c(Cl)c1 + hydrogen chloride (Cl)", "reaction_enthalpy_kcal_per_mol": -30.8}
{"reaction": "COCO[SiH2]c1ccc(N)cc1 + chlorine (ClCl) = Nc1ccc([SiH2]OCOCCl)cc1 + hydrogen chloride (Cl)", "reaction_enthalpy_kcal_per_mol": -32.0}
{"reaction": "COCO[SiH2]c1ccc(N)cc1 + chlorine (ClCl) = COCO[SiH2]c1ccc(N)cc1Cl + hydrogen chloride (Cl)", "reaction_enthalpy_kcal_per_mol": -30.0}
{"reaction": "COCO[SiH2]c1ccc(N)cc1 + nitric acid (O[N+](=O)[O-]) = COCO[SiH2]c1ccc(N)c([N+](=O)[O-])c1 + water (O)", "reaction_enthalpy_kcal_per_mol": -32.4}
{"reaction": "COCO[SiH2]c1ccc(N)cc1 + chlorine (ClCl) = COC(Cl)O[SiH2]c1ccc(N)cc1 + hydrogen chloride (Cl)", "reaction_enthalpy_kcal_per_mol": -33.0}
{"reaction": "O=C(O)CC(=O)CB(O)O + water (O) = O=C(O)CC(O)(O)CB(O)O", "reaction_enthalpy_kcal_per_mol": -8.4}
{"reaction": "O=C(O)CC(=O)CB(O)O + methylamine (CN) = CN=C(CB(O)O)CC(=O)O + water (O)", "reaction_enthalpy_kcal_per_mol": -2.5}
{"reaction": "O=C(O)CC(=O)CB(O)O + methanol (CO) = COC(O)(CB(O)O)CC(=O)O", "reaction_enthalpy_kcal_per_mol": -7.1}
{"reaction": "O=C(O)CC(=O)CB(O)O + methane (C) = CB(O)O + CC(=O)CC(=O)O", "reaction_enthalpy_kcal_per_mol": 5.4}
{"reaction": "O=C(O)CC(=O)CB(O)O + methane (C) = CC(=O)CB(O)O + acetic acid (CC(=O)O)", "reaction_enthalpy_kcal_per_mol": -0.8}
{"reaction": "O=C(O)CC(=O)CB(O)O + methylamine (CN) = CNC(=O)CC(=O)CB(O)O + water (O)", "reaction_enthalpy_kcal_per_mol": -8.5}
{"reaction": "O=C(O)CC(=O)CB(O)O + hydrogen cyanide (C#N) = N#CC(O)(CB(O)O)CC(=O)O", "reaction_enthalpy_kcal_per_mol": -6.9}
{"reaction": "CS(=O)(=O)C(O)C(=O)OCC(F)(F)F + water (O) = CS(=O)(=O)C(O)C(=O)O + OCC(F)(F)F", "reaction_enthalpy_kcal_per_mol": 0.5}
{"reaction": "CS(=O)(=O)C(O)C(=O)OCC(F)(F)F = CS(=O)(=O)C(=O)C(=O)OCC(F)(F)F + hydrogen ([H][H])", "reaction_enthalpy_kcal_per_mol": 31.1}
{"reaction": "CS(=O)(=O)C(O)C(=O)OCC(F)(F)F + chlorine (ClCl) = CS(=O)(=O)C(O)C(=O)OC(Cl)C(F)(F)F + hydrogen chloride (Cl)", "reaction_enthalpy_kcal_per_mol": -23.9}
{"reaction": "CS(=O)(=O)C(O)C(=O)OCC(F)(F)F + methane (C) = CC(O)S(C)(=O)=O + O=COCC(F)(F)F", "reaction_enthalpy_kcal_per_mol": 2.1}
{"reaction": "CS(=O)(=O)C(O)C(=O)OCC(F)(F)F + methane (C) = CC(F)(F)F + COC(=O)C(O)S(C)(=O)=O", "reaction_enthalpy_kcal_per_mol": -2.8}
{"reaction": "CS(=O)(=O)C(O)C(=O)OCC(F)(F)F + chlorine (ClCl) = O=C(OCC(F)(F)F)C(O)S(=O)(=O)CCl + hydrogen chloride (Cl)", "reaction_enthalpy_kcal_per_mol": -22.2}
{"reaction": "FC(F)C1NC1C(F)F + methane (C) = CC1NC1C(F)F + FCF", "reaction_enthalpy_kcal_per_mol": 6.0}
{"reaction": "FC(F)C1NC1C(F)F + chlorine (ClCl) = FC(F)C1NC1C(F)(F)Cl + hydrogen chloride (Cl)", "reaction_enthalpy_kcal_per_mol": -28.7}
{"reaction": "FC(F)C1NC1C(F)F + chlorine (ClCl) = FC(F)C1NC1(Cl)C(F)F + hydrogen chloride (Cl)", "reaction_enthalpy_kcal_per_mol": -26.9}
{"reaction": "NS(=O)(=O)CCCl + methane (C) = chloroethane (CCCl) + CS(N)(=O)=O", "reaction_enthalpy_kcal_per_mol": 1.0}
{"reaction": "NS(=O)(=O)CCCl = C=CS(N)(=O)=O + hydrogen chloride (Cl)", "reaction_enthalpy_kcal_per_mol": 16.6}
{"reaction": "NS(=O)(=O)CCCl + methane (C) = CCS(N)(=O)=O + chloromethane (CCl)", "reaction_enthalpy_kcal_per_mol": 2.0}
{"reaction": "NS(=O)(=O)CCCl + chlorine (ClCl) = NS(=O)(=O)C(Cl)CCl + hydrogen chloride (Cl)", "reaction_enthalpy_kcal_per_mol": -24.7}
{"reaction": "NS(=O)(=O)CCCl + water (O) = NS(=O)(=O)CCO + hydrogen chloride (Cl)", "reaction_enthalpy_kcal_per_mol": 3.0}
{"reaction": "NS(=O)(=O)CCCl + chlorine (ClCl) = NS(=O)(=O)CC(Cl)Cl + hydrogen chloride (Cl)", "reaction_enthalpy_kcal_per_mol": -24.9}